Conformers, computed (gas phase, atoms numbered as in the SMILES, hydrogens last, machine-learned potential, ±0.1 kcal/mol):

**OCC[C@@H]1C[C@@H](Br)[C@H]2NCNC[C@H]2SCO1**

conformer: shape, relative energy (kcal/mol)
1: H17-O1-C2-C3 44°; O1-C2-C3-C4 -78°; C2-C3-C4-C5 173°; C6 on C8 equatorial; S14 on C13 axial; hydrogen bond O1-H···O16 2.02 Å, 0.00
2: H17-O1-C2-C3 68°; O1-C2-C3-C4 60°; C2-C3-C4-C5 -176°; C6 on C8 equatorial; S14 on C13 axial, 0.19
3: H17-O1-C2-C3 55°; O1-C2-C3-C4 69°; C2-C3-C4-C5 -71°; C6 on C8 equatorial; S14 on C13 axial, 1.77
4: H17-O1-C2-C3 -64°; O1-C2-C3-C4 -174°; C2-C3-C4-C5 -69°; C6 on C8 equatorial; S14 on C13 axial, 2.11
5: H17-O1-C2-C3 -174°; O1-C2-C3-C4 -172°; C2-C3-C4-C5 -67°; C6 on C8 equatorial; S14 on C13 axial, 2.17

**OCC[C@@H]1C[C@H](Br)[C@@H]2NCNC[C@@H]2SCO1**

1: H17-O1-C2-C3 69°; O1-C2-C3-C4 62°; C2-C3-C4-C5 -171°; C6 on C8 equatorial; S14 on C13 axial, 0.00
2: H17-O1-C2-C3 -46°; O1-C2-C3-C4 72°; C2-C3-C4-C5 61°; C6 on C8 equatorial; S14 on C13 axial; hydrogen bond O1-H···O16 2.01 Å, 0.12
3: H17-O1-C2-C3 -177°; O1-C2-C3-C4 61°; C2-C3-C4-C5 -178°; C6 on C8 equatorial; S14 on C13 axial, 0.43
4: H17-O1-C2-C3 178°; O1-C2-C3-C4 70°; C2-C3-C4-C5 -74°; C6 on C8 equatorial; S14 on C13 axial, 0.88
5: H17-O1-C2-C3 172°; O1-C2-C3-C4 173°; C2-C3-C4-C5 180°; C6 on C8 equatorial; S14 on C13 axial, 1.60

**Cc1ccc(CC(=O)[C@@H](O)S)cc1**

1: C4-C5-C6-C7 108°; C5-C6-C7-O8 126°; C6-C7-C9-O10 164°; C7-C9-O10-H22 18°; C7-C9-S11-H23 -54°; hydrogen bond O10-H···O8 2.02 Å, 0.00
2: C4-C5-C6-C7 -68°; C5-C6-C7-O8 106°; C6-C7-C9-O10 159°; C7-C9-O10-H22 20°; C7-C9-S11-H23 -55°; hydrogen bond O10-H···O8 2.04 Å, 0.06
3: C4-C5-C6-C7 -105°; C5-C6-C7-O8 -57°; C6-C7-C9-O10 166°; C7-C9-O10-H22 17°; C7-C9-S11-H23 -50°; hydrogen bond O10-H···O8 2.02 Å, 0.64
4: C4-C5-C6-C7 -112°; C5-C6-C7-O8 -62°; C6-C7-C9-O10 167°; C7-C9-O10-H22 17°; C7-C9-S11-H23 -49°; hydrogen bond O10-H···O8 2.01 Å, 0.66
5: C4-C5-C6-C7 -71°; C5-C6-C7-O8 127°; C6-C7-C9-O10 169°; C7-C9-O10-H22 19°; C7-C9-S11-H23 172°; hydrogen bond O10-H···O8 2.03 Å, 0.93

**Cc1ccc(CC(N)=O)cc1**

1: C4-C5-C6-C7 89°; C5-C6-C7-N8 -8°; C6-C7-N8-H19 6°, 0.00
2: C4-C5-C6-C7 90°; C5-C6-C7-N8 0°; C6-C7-N8-H19 -179°, 0.01